One bond to hydrogen stretched or pressed, calculated positions (Å) and forces (eV/Å, ±0.009). Atoms in the order of the SMILES, hydrogens last

molecule	bond	relaxed length (Å)	length (Å)	force on H, away from its neighbour (eV/Å)	energy above the relaxed shape (eV)
COC(=O)[C@@](O)(C#N)CCCO	C1–H13	1.08	1.19	-2.67	0.16

COC(=O)[C@@](O)(C#N)CCCO

23
positions, forces
C 1.14 -1.61 -2.46 -2.33 -0.37 -0.53
O 1.20 -0.88 -1.22 -0.05 -0.06 -0.12
C 0.64 -1.50 -0.19 -0.03 -0.07 0.01
O 0.10 -2.57 -0.22 0.02 0.05 0.01
C 0.74 -0.68 1.11 -0.02 0.01 0.01
O 0.05 -1.36 2.12 0.00 0.02 0.01
C 2.18 -0.57 1.46 0.04 0.01 0.01
N 3.30 -0.47 1.73 -0.03 0.00 -0.01
C 0.16 0.72 0.92 0.02 0.00 0.01
C -1.30 0.68 0.48 -0.01 -0.01 0.00
C -1.87 2.07 0.30 -0.03 0.00 -0.02
O -1.14 2.70 -0.75 -0.01 0.06 -0.01
H 0.01 -1.83 -2.75 2.55 0.48 0.63
H 1.61 -0.97 -3.19 -0.08 0.00 -0.01
H 1.68 -2.55 -2.36 -0.09 -0.03 0.00
H -0.15 -2.24 1.77 0.00 -0.01 -0.01
H 0.76 1.26 0.19 0.00 0.00 0.00
H 0.25 1.24 1.88 0.00 -0.01 -0.01
H -1.40 0.15 -0.47 0.00 0.00 0.00
H -1.89 0.15 1.22 0.00 0.00 0.00
H -1.77 2.64 1.22 0.00 0.00 0.01
H -2.93 2.00 0.05 0.02 0.00 0.01
H -1.47 3.59 -0.86 0.02 -0.05 0.01